# Computed geometry of COc1ccc(C(=O)CC(=O)c2cccs2)cc1, C14H12O3S (isolated molecules, Å, at the energy minimum)

Rotational constants (GHz): 0.756, 0.186, 0.173

30
COc1ccc(C(=O)CC(=O)c2cccs2)cc1
H 1.9851 1.8240 -0.6958
C 0.9108 -0.3340 0.7199
H -1.0196 1.2840 5.0855
S -1.6046 0.9854 -3.8535
H -2.1242 0.1234 5.8543
C -0.1157 0.5745 -3.0961
C -1.4644 -0.3247 -4.9346
C -0.3240 -1.0571 -4.7291
O -1.0422 -0.6591 4.3570
C 0.3660 1.3945 -1.9835
C 1.6931 1.0050 -1.3493
C 0.8865 -1.5342 1.4463
C -0.4277 -0.4846 3.1653
H 1.3835 -0.9713 -3.3237
H -2.2292 -0.4960 -5.6736
H 1.3961 -2.3948 1.0376
H 2.4445 0.8699 -2.1247
C 1.6293 -0.3070 -0.5732
C -1.7126 0.4604 4.9096
C -0.4181 0.7122 2.4543
C 0.2297 -1.6114 2.6538
C 0.2548 0.7800 1.2371
H 0.2052 -2.5269 3.2268
O 2.1684 -1.3004 -1.0241
H 0.2411 1.7136 0.6924
H -0.0590 -1.9259 -5.3103
H -2.5197 0.7954 4.2573
O -0.2665 2.3552 -1.5839
H -0.9228 1.5891 2.8276
C 0.4561 -0.5394 -3.6693